Calculated heats of reaction (gas phase, 298.15 K, ±0.6 kcal/mol)

reaction	type	ΔH (kcal/mol)
N#CCCC([SiH3])CN + water, O ⇌ NCC([SiH3])CCC(N)=O	addition of water to the C≡N bond	-17.1
N#CC1CC(=O)N(O)C1 + methane, C ⇌ hydrogen cyanide, C#N + CC1CC(=O)N(O)C1	exchange of groups with methane	5.6
O=C(O)C1CC(C2CC2)CCC1=O + methanol, CO ⇌ COC1(O)CCC(C2CC2)CC1C(=O)O	addition of methanol to the carbonyl group	-14.0